Conformers, calculated (gas phase, atoms numbered as in the SMILES, hydrogens last, from a machine-learned potential, ±0.004 eV):

**O=S(=O)([C@@H]1CCCSNC1)[C@H]1CCCCS1**

conformer  shape                                                                relative energy (eV)
1          O1-S2-C4-C5 -61°; O1-S2-C11-C12 158°; S2 on C11 equatorial           0.000
2          O1-S2-C4-C5 64°; O1-S2-C11-C12 65°; S2 on C11 equatorial             0.071
3          O1-S2-C4-C5 -22°; O1-S2-C11-C12 61°; hydrogen bond N9-H···O3 2.30 Å  0.092
4          O1-S2-C4-C5 32°; O1-S2-C11-C12 161°; S2 on C11 axial                 0.148
5          O1-S2-C4-C5 60°; O1-S2-C11-C12 -169°; S2 on C11 equatorial           0.149

**CO[C@@H]1CC[C@H]2[C@@H]1CCC[C@@H]2SC**

conformer  shape                                                                                           relative energy (eV)
1          C1-O2-C3-C4 -172°; C10-C11-S12-C13 70°; C5 on C6 axial; C3 on C7 equatorial; S12 on C11 axial   0.000
2          C1-O2-C3-C4 -172°; C10-C11-S12-C13 161°; C5 on C6 axial; C3 on C7 equatorial; S12 on C11 axial  0.008
3          C1-O2-C3-C4 -70°; C10-C11-S12-C13 69°; C5 on C6 axial; C3 on C7 equatorial; S12 on C11 axial    0.025
4          C1-O2-C3-C4 -70°; C10-C11-S12-C13 161°; C5 on C6 axial; C3 on C7 equatorial; S12 on C11 axial   0.034
5          C1-O2-C3-C4 -77°; C10-C11-S12-C13 61°                                                           0.104

**CO[C@@H]1CC[C@H]2[C@@H]1CCC[C@H]2SC**

conformer  shape                                                                                                 relative energy (eV)
1          C1-O2-C3-C4 -171°; C10-C11-S12-C13 -175°; C5 on C6 axial; C3 on C7 equatorial; S12 on C11 equatorial  0.000
2          C1-O2-C3-C4 -171°; C10-C11-S12-C13 -70°; C5 on C6 axial; C3 on C7 equatorial; S12 on C11 equatorial   0.007
3          C1-O2-C3-C4 -69°; C10-C11-S12-C13 -175°; C5 on C6 axial; C3 on C7 equatorial; S12 on C11 equatorial   0.017
4          C1-O2-C3-C4 -69°; C10-C11-S12-C13 -70°; C5 on C6 axial; C3 on C7 equatorial; S12 on C11 equatorial    0.023

**CO[C@@H](O)c1c(C(F)(F)F)nsc1[P@@](C)CS(C)(=O)=O**

conformer  shape                                                                                                                        relative energy (eV)
1          C1-O2-C3-O4 66°; O2-C3-O4-H25 94°; O2-C3-C5-C6 151°; C5-C6-C7-F8 -62°; S12-C13-P14-C15 20°; hydrogen bond O4-H···O19 1.87 Å  0.000
2          C1-O2-C3-O4 167°; O2-C3-O4-H25 -69°; O2-C3-C5-C6 150°; C5-C6-C7-F8 51°; S12-C13-P14-C15 17°                                  0.089
3          C1-O2-C3-O4 69°; O2-C3-O4-H25 73°; O2-C3-C5-C6 -178°; C5-C6-C7-F8 81°; S12-C13-P14-C15 5°                                    0.145
4          C1-O2-C3-O4 73°; O2-C3-O4-H25 40°; O2-C3-C5-C6 90°; C5-C6-C7-F8 67°; S12-C13-P14-C15 -5°                                     0.179
5          C1-O2-C3-O4 169°; O2-C3-O4-H25 -59°; O2-C3-C5-C6 116°; C5-C6-C7-F8 56°; S12-C13-P14-C15 114°                                 0.215